## Electron affinities of radicals (calculated, gas phase, 298.15 K, ±0.4 kcal/mol)

| radical | anion | electron affinity (kcal/mol) |
| --- | --- | --- |
| [O]C=CC(F)F | [O-]C=CC(F)F | 62.2 |
| [O]C=CC1CC1 | [O-]C=CC1CC1 | 37.4 |
| [O]C=CC1CO1 | [O-]C=CC1CO1 | 49.5 |